Bond dissociation enthalpies of OCCn1ncc(F)n1 (calculated, gas phase, 298.15 K, ±0.02 eV)

bond	radicals formed	bond dissociation enthalpy (eV)
C-O	[OH] + [CH2]Cn1ncc(F)n1	4.194
C-C	[CH2]O + [CH2]n1ncc(F)n1	3.573
C-N	[CH2]CO + FC1=N[N]N=C1	4.250
C-F	OCCn1n[c]cn1 + [F]	5.600
O-H	[O]CCn1ncc(F)n1 + [H]	4.671
C-H	O[CH]Cn1ncc(F)n1 + [H]	4.121
C-H	OC[CH]n1ncc(F)n1 + [H]	4.068
C-H	OCCn1n[c]c(F)n1 + [H]	5.272